Distorted molecules, calculated positions (Å) and forces (eV/Å, ±0.009). Atoms in the order of the SMILES, hydrogens last

C#CCCOCP(C)C

Energy above the relaxed shape: 0.235 eV

C1: at (-3.766, -1.948, -2.344); force (-0.003, 0.028, -0.013)
C2: at (-2.988, -1.579, -1.501); force (0.581, -0.263, 0.707)
C3: at (-1.991, -1.181, -0.464); force (-2.259, 4.432, -2.886)
C4: at (-0.862, -0.389, -1.167); force (-0.052, -0.721, 0.535)
O5: at (0.017, 0.020, -0.142); force (0.121, 0.086, -0.052)
C6: at (1.140, 0.711, -0.654); force (0.013, 0.012, 0.024)
P7: at (2.299, 1.255, 0.670); force (-0.003, -0.003, 0.007)
C8: at (1.102, 2.093, 1.782); force (0.027, 0.022, 0.009)
C9: at (2.490, -0.335, 1.567); force (0.032, 0.020, -0.019)
H10: at (-4.459, -2.278, -3.078); force (0.009, 0.051, 0.003)
H11: at (-2.509, -0.440, 0.195); force (0.476, -0.797, -0.188)
H12: at (-1.637, -1.959, 0.060); force (1.266, -2.745, 1.806)
H13: at (-1.226, 0.479, -1.728); force (-0.220, -0.128, 0.114)
H14: at (-0.347, -1.053, -1.870); force (0.068, 0.046, -0.042)
H15: at (1.698, 0.071, -1.349); force (0.001, -0.009, -0.009)
H16: at (0.821, 1.600, -1.212); force (-0.002, -0.001, 0.001)
H17: at (0.249, 1.456, 2.006); force (-0.018, -0.011, 0.003)
H18: at (0.753, 3.012, 1.313); force (0.001, -0.005, 0.003)
H19: at (1.609, 2.361, 2.708); force (-0.006, -0.004, -0.012)
H20: at (3.051, -0.157, 2.485); force (-0.003, -0.001, 0.000)
H21: at (3.063, -1.031, 0.955); force (-0.006, 0.006, 0.007)
H22: at (1.527, -0.777, 1.810); force (-0.023, -0.014, 0.006)

C=C[C@@H]1CCC[C@H](OS(=O)(=O)O)C1

Energy above the relaxed shape: 2.325 eV

C1: at (-2.878, 1.400, 2.216); force (3.920, -3.764, -3.850)
C2: at (-2.088, 0.276, 1.754); force (-4.911, 1.814, 5.152)
C3: at (-1.339, 0.213, 0.548); force (0.842, 0.418, -1.430)
C4: at (-1.813, -0.812, -0.432); force (0.402, -5.678, 2.066)
C5: at (-0.966, -1.041, -1.673); force (-0.271, 4.780, 0.517)
C6: at (0.473, -1.142, -1.346); force (1.085, -1.211, 2.765)
C7: at (1.013, -0.016, -0.384); force (-2.574, -3.135, 0.723)
O8: at (2.335, -0.422, 0.003); force (1.181, 1.955, -0.948)
S9: at (3.521, 0.406, -0.805); force (-4.246, -0.035, 5.813)
O10: at (4.648, -0.184, -0.340); force (4.451, -1.426, 1.778)
O11: at (3.191, 0.449, -2.099); force (-1.575, 0.705, -6.762)
O12: at (3.315, 1.879, -0.224); force (0.467, -0.718, -0.208)
C13: at (0.094, 0.011, 0.940); force (2.613, 1.043, -3.016)
H14: at (-3.461, 1.364, 3.065); force (-0.925, 0.027, 1.580)
H15: at (-2.857, 2.224, 1.524); force (-0.312, 0.518, 0.254)
H16: at (-2.145, -0.652, 2.453); force (0.375, 1.486, -1.435)
H17: at (-1.445, 1.118, -0.011); force (0.101, 1.276, -0.045)
H18: at (-1.753, -1.889, 0.202); force (0.124, 2.228, -1.312)
H19: at (-2.869, -0.862, -0.592); force (-0.662, 0.882, -0.430)
H20: at (-1.310, -1.752, -2.336); force (-0.782, -1.804, -1.001)
H21: at (-1.076, -0.056, -2.235); force (0.063, -0.904, 0.156)
H22: at (0.644, -2.123, -0.793); force (-0.055, 1.064, -0.542)
H23: at (1.108, -1.159, -2.183); force (0.659, -0.043, -1.279)
H24: at (0.941, 0.897, -0.929); force (0.440, 1.012, -0.034)
H25: at (3.787, 1.878, 0.616); force (-0.015, 0.268, 0.235)
H26: at (0.237, -0.907, 1.447); force (0.155, -0.946, 0.581)
H27: at (0.561, 0.826, 1.480); force (-0.549, 0.188, 0.672)

CN(/C=C/c1ccc(Cl)cc1)CCO

Energy above the relaxed shape: 11.219 eV

C1: at (2.461, 0.809, 0.010); force (3.261, 0.405, -7.600)
N2: at (1.305, 1.358, -0.377); force (-5.765, 1.383, -0.067)
C3: at (0.079, 0.446, -0.094); force (13.300, -4.439, 2.668)
C4: at (0.469, -0.812, 0.405); force (-19.196, 6.752, -1.188)
C5: at (-1.027, -1.728, 0.398); force (5.790, 4.618, -1.612)
C6: at (-2.166, -1.373, -0.294); force (-0.866, -2.418, 2.659)
C7: at (-3.335, -2.046, -0.093); force (1.162, -5.868, 1.817)
C8: at (-3.126, -3.475, 0.539); force (3.161, 4.876, -0.892)
Cl9: at (-4.421, -4.519, 0.652); force (-0.790, -0.811, 0.172)
C10: at (-1.773, -3.794, 1.036); force (-5.715, 0.532, -1.172)
C11: at (-0.791, -2.839, 1.018); force (3.004, -5.770, 2.475)
C12: at (1.064, 2.835, 0.034); force (2.668, -1.757, -0.054)
C13: at (1.626, 3.929, -0.884); force (5.584, -25.645, -10.315)
O14: at (1.183, 3.493, -2.297); force (0.123, -1.281, 1.196)
H15: at (2.723, 0.472, 0.844); force (0.819, -2.379, 8.013)
H16: at (2.844, 0.000, -0.653); force (-0.930, -0.174, -0.152)
H17: at (3.222, 1.471, -0.277); force (1.343, 1.530, 0.016)
H18: at (-0.630, 0.998, -0.298); force (-7.964, 4.139, -1.482)
H19: at (1.288, -1.110, 0.278); force (11.788, -4.975, -1.179)
H20: at (-2.274, -0.487, -0.694); force (0.006, 4.453, -2.298)
H21: at (-4.324, -1.817, -0.404); force (-0.392, 0.463, -0.439)
H22: at (-1.892, -4.716, 1.503); force (1.231, -1.614, 0.882)
H23: at (0.292, -3.232, 1.386); force (-2.688, 1.518, -0.660)
H24: at (1.339, 2.967, 1.068); force (0.756, 0.106, 0.469)
H25: at (0.060, 2.808, 0.103); force (-3.634, 0.860, -0.340)
H26: at (1.576, 4.683, -0.582); force (-2.484, 20.570, 6.726)
H27: at (2.888, 3.682, -1.064); force (-3.273, 0.928, 1.223)
H28: at (1.305, 2.418, -2.371); force (-0.298, 4.000, 1.134)